Effects of one substituent, calculated (isolated molecules, 298.15 K, machine-learned potential, ±0.5 kcal/mol):

**Bond dissociation enthalpy**

substituent,molecule,product,bond dissociation enthalpy (kcal/mol)
nitro,CC(=O)c1cccc([N+](=O)[O-])c1,CC(=O)c1c[c]cc([N+](=O)[O-])c1 + [H],113.6
cyclopropyl,CC(=O)c1cccc(C2CC2)c1,CC(=O)c1c[c]cc(C2CC2)c1 + [H],112.7
methyl,CC(=O)c1cccc(C)c1,CC(=O)c1c[c]cc(C)c1 + [H],112.7
amino,CC(=O)c1cccc(N)c1,CC(=O)c1c[c]cc(N)c1 + [H],112.7
formyl,CC(=O)c1cccc(C=O)c1,CC(=O)c1c[c]cc(C=O)c1 + [H],113.1
chloro,CC(=O)c1cccc(Cl)c1,CC(=O)c1c[c]cc(Cl)c1 + [H],112.9
methoxy,COc1cccc(C(C)=O)c1,COc1c[c]cc(C(C)=O)c1 + [H],112.8
vinyl,C=Cc1cccc(C(C)=O)c1,C=Cc1c[c]cc(C(C)=O)c1 + [H],112.8
benzyl,CC(=O)c1cccc(Cc2ccccc2)c1,CC(=O)c1c[c]cc(Cc2ccccc2)c1 + [H],112.6
isopropyl,CC(=O)c1cccc(C(C)C)c1,CC(=O)c1c[c]cc(C(C)C)c1 + [H],112.7
methylsulfonyl,CC(=O)c1cccc(S(C)(=O)=O)c1,CC(=O)c1c[c]cc(S(C)(=O)=O)c1 + [H],113.3
carboxy,CC(=O)c1cccc(C(=O)O)c1,CC(=O)c1c[c]cc(C(=O)O)c1 + [H],113.1
tert-butyl,CC(=O)c1cccc(C(C)(C)C)c1,CC(=O)c1c[c]cc(C(C)(C)C)c1 + [H],112.6
bromo,CC(=O)c1cccc(Br)c1,CC(=O)c1c[c]cc(Br)c1 + [H],112.8
methylthio,CSc1cccc(C(C)=O)c1,CSc1c[c]cc(C(C)=O)c1 + [H],112.8
acetoxy,CC(=O)Oc1cccc(C(C)=O)c1,CC(=O)Oc1c[c]cc(C(C)=O)c1 + [H],113.0
methoxycarbonyl,COC(=O)c1cccc(C(C)=O)c1,COC(=O)c1c[c]cc(C(C)=O)c1 + [H],113.0
fluoro,CC(=O)c1cccc(F)c1,CC(=O)c1c[c]cc(F)c1 + [H],113.2
mercapto,CC(=O)c1cccc(S)c1,CC(=O)c1c[c]cc(S)c1 + [H],112.9
hydroxymethyl,CC(=O)c1cccc(CO)c1,CC(=O)c1c[c]cc(CO)c1 + [H],112.7

substituent,molecule,product,bond dissociation enthalpy (kcal/mol)
mercapto,O=C(CS)NCCc1ccccc1,O=[C]CS + [NH]CCc1ccccc1,100.1
aminomethyl,NCCC(=O)NCCc1ccccc1,NCC[C]=O + [NH]CCc1ccccc1,100.1
cyclopropyl,O=C(CC1CC1)NCCc1ccccc1,O=[C]CC1CC1 + [NH]CCc1ccccc1,98.4
amino,NCC(=O)NCCc1ccccc1,NC[C]=O + [NH]CCc1ccccc1,99.0
methyl,CCC(=O)NCCc1ccccc1,CC[C]=O + [NH]CCc1ccccc1,97.3
methoxycarbonyl,COC(=O)CC(=O)NCCc1ccccc1,COC(=O)C[C]=O + [NH]CCc1ccccc1,101.1
bromo,O=C(CBr)NCCc1ccccc1,O=[C]CBr + [NH]CCc1ccccc1,99.1
isopropyl,CC(C)CC(=O)NCCc1ccccc1,CC(C)C[C]=O + [NH]CCc1ccccc1,98.0
tert-butyl,CC(C)(C)CC(=O)NCCc1ccccc1,CC(C)(C)C[C]=O + [NH]CCc1ccccc1,97.4
fluoro,O=C(CF)NCCc1ccccc1,O=[C]CF + [NH]CCc1ccccc1,101.3
carbamoyl,NC(=O)CC(=O)NCCc1ccccc1,NC(=O)C[C]=O + [NH]CCc1ccccc1,101.5
nitrosooxy,O=NOCC(=O)NCCc1ccccc1,O=[C]CON=O + [NH]CCc1ccccc1,101.4
nitro,O=C(C[N+](=O)[O-])NCCc1ccccc1,O=[C]C[N+](=O)[O-] + [NH]CCc1ccccc1,102.0
acetamido,CC(=O)NCC(=O)NCCc1ccccc1,CC(=O)NC[C]=O + [NH]CCc1ccccc1,102.4
chloro,O=C(CCl)NCCc1ccccc1,O=[C]CCl + [NH]CCc1ccccc1,100.1
methylsulfonyl,CS(=O)(=O)CC(=O)NCCc1ccccc1,CS(=O)(=O)C[C]=O + [NH]CCc1ccccc1,103.7
hydroperoxy,O=C(COO)NCCc1ccccc1,O=[C]COO + [NH]CCc1ccccc1,99.4
carboxy,O=C(O)CC(=O)NCCc1ccccc1,O=[C]CC(=O)O + [NH]CCc1ccccc1,101.8
dimethylphosphino,CP(C)CC(=O)NCCc1ccccc1,CP(C)C[C]=O + [NH]CCc1ccccc1,98.2
azido,[N-]=[N+]=NCC(=O)NCCc1ccccc1,[N-]=[N+]=NC[C]=O + [NH]CCc1ccccc1,99.5

**Proton affinity**

substituent,molecule,product,proton affinity (kcal/mol)
acetoxy,CC(=O)OC(CB(O)O)C(=O)O,CC(=O)OC(CB(O)O)C(O)=[OH+],204.5
H,O=C(O)CCB(O)O,OB(O)CCC(O)=[OH+],202.6
hydroxymethyl,O=C(O)C(CO)CB(O)O,OCC(CB(O)O)C(O)=[OH+],207.8
allyl,C=CCC(CB(O)O)C(=O)O,C=CCC(CB(O)O)C(O)=[OH+],207.9
chloromethyl,O=C(O)C(CCl)CB(O)O,OB(O)CC(CCl)C(O)=[OH+],196.4
chloro,O=C(O)C(Cl)CB(O)O,OB(O)CC(Cl)C(O)=[OH+],201.1
carboxymethyl,O=C(O)CC(CB(O)O)C(=O)O,O=C(O)CC(CB(O)O)C(O)=[OH+],198.3
isopropenyl,C=C(C)C(CB(O)O)C(=O)O,C=C(C)C(CB(O)O)C(O)=[OH+],207.5
cyano,N#CC(CB(O)O)C(=O)O,N#CC(CB(O)O)C(O)=[OH+],193.8